**Computed conformers (gas phase, atoms numbered as in the SMILES, hydrogens last, ±0.004 eV)**

**NN[C@@H]1CCCC[C@@H]2CSCC[C@H]21**

conformer,shape,ΔE (eV)
1,H14-N1-N2-C3 -151°; N1-N2-C3-C4 -62°; C7 on C8 equatorial; C3 on C13 equatorial,0.000
2,H14-N1-N2-C3 32°; N1-N2-C3-C4 -68°; C7 on C8 equatorial; C3 on C13 equatorial,0.000
3,H14-N1-N2-C3 32°; N1-N2-C3-C4 69°; C7 on C8 equatorial; C3 on C13 equatorial,0.056
4,H14-N1-N2-C3 91°; N1-N2-C3-C4 -64°; C7 on C8 equatorial; C3 on C13 equatorial,0.057
5,H14-N1-N2-C3 86°; N1-N2-C3-C4 -68°,0.086

**NN[C@@H]1CCCC[C@H]2CSCC[C@@H]21**

conformer,shape,ΔE (eV)
1,H14-N1-N2-C3 30°; N1-N2-C3-C4 -165°; C7 on C8 equatorial; C3 on C13 equatorial,0.000
2,H14-N1-N2-C3 -85°; N1-N2-C3-C4 -66°; C7 on C8 equatorial; C3 on C13 equatorial,0.043
3,H14-N1-N2-C3 -158°; N1-N2-C3-C4 -167°; C7 on C8 equatorial; C3 on C13 equatorial,0.138
4,H14-N1-N2-C3 173°; N1-N2-C3-C4 -63°; C7 on C8 equatorial; C3 on C13 equatorial,0.145
5,H14-N1-N2-C3 156°; N1-N2-C3-C4 -70°,0.167